Conformers, computed (gas phase, atoms numbered as in the SMILES, hydrogens last, ±0.1 kcal/mol)

C#CN[C@@H](c1nc2c(nc1SC)NCO2)N(C)CS/C=N/O

conformer,shape,ΔE (kcal/mol)
1,C2-N3-C4-C5 133°; N3-C4-C5-N6 17°; N9-C10-S11-C12 -3°; N3-C4-N16-C17 70°; C4-N16-C18-S19 -154°; hydrogen bond N3-H···N6 2.13 Å,0.00
2,C2-N3-C4-C5 74°; N3-C4-C5-N6 29°; N9-C10-S11-C12 -24°; N3-C4-N16-C17 56°; C4-N16-C18-S19 65°,0.44
3,C2-N3-C4-C5 136°; N3-C4-C5-N6 11°; N9-C10-S11-C12 -22°; N3-C4-N16-C17 -63°; C4-N16-C18-S19 163°; hydrogen bond N3-H···N6 2.09 Å,0.66
4,C2-N3-C4-C5 76°; N3-C4-C5-N6 46°; N9-C10-S11-C12 -11°; N3-C4-N16-C17 -169°; C4-N16-C18-S19 66°,1.24
5,C2-N3-C4-C5 180°; N3-C4-C5-N6 47°; N9-C10-S11-C12 -10°; N3-C4-N16-C17 166°; C4-N16-C18-S19 160°,2.37

C#CN[C@@H](c1nc2c(nc1SC)NCO2)N(C)CS/C=N\O

conformer,shape,ΔE (kcal/mol)
1,C2-N3-C4-C5 143°; N3-C4-C5-N6 5°; N9-C10-S11-C12 -23°; N3-C4-N16-C17 -57°; C4-N16-C18-S19 157°; hydrogen bond N3-H···N6 2.10 Å,0.00
2,C2-N3-C4-C5 150°; N3-C4-C5-N6 45°; N9-C10-S11-C12 -7°; N3-C4-N16-C17 -154°; C4-N16-C18-S19 75°,1.09
3,C2-N3-C4-C5 -36°; N3-C4-C5-N6 115°; N9-C10-S11-C12 14°; N3-C4-N16-C17 73°; C4-N16-C18-S19 -164°,2.25
4,C2-N3-C4-C5 -180°; N3-C4-C5-N6 43°; N9-C10-S11-C12 -5°; N3-C4-N16-C17 -66°; C4-N16-C18-S19 -158°,2.93
5,C2-N3-C4-C5 -60°; N3-C4-C5-N6 93°; N9-C10-S11-C12 -1°; N3-C4-N16-C17 53°; C4-N16-C18-S19 162°,3.58

Cc1cc(N)nc(C(=O)O)n1

conformer,shape,ΔE (kcal/mol)
1,C3-C4-N5-H16 16°; N6-C7-C8-O9 0°; C7-C8-O10-H18 0°; hydrogen bond O10-H···N11 1.94 Å,0.00
2,C3-C4-N5-H16 -167°; N6-C7-C8-O9 -1°; C7-C8-O10-H18 180°,4.39
3,C3-C4-N5-H16 21°; N6-C7-C8-O9 -179°; C7-C8-O10-H18 180°,4.60

C[Si](C)(C)N[C@@H](C[C@@H]1CCO[C@H]1OC(F)(F)F)C(N)=O

conformer,shape,ΔE (kcal/mol)
1,C1-Si2-N5-C6 -180°; Si2-N5-C6-C7 125°; N5-C6-C7-C8 -67°; C6-C7-C8-C9 -76°; O11-C12-O13-C14 -89°,0.00
2,C1-Si2-N5-C6 -58°; Si2-N5-C6-C7 91°; N5-C6-C7-C8 60°; C6-C7-C8-C9 59°; O11-C12-O13-C14 -87°; hydrogen bond N5-H···O11 2.02 Å,0.51
3,C1-Si2-N5-C6 180°; Si2-N5-C6-C7 132°; N5-C6-C7-C8 65°; C6-C7-C8-C9 -157°; O11-C12-O13-C14 -89°,1.48
4,C1-Si2-N5-C6 -62°; Si2-N5-C6-C7 146°; N5-C6-C7-C8 177°; C6-C7-C8-C9 -93°; O11-C12-O13-C14 -90°,2.07
5,C1-Si2-N5-C6 180°; Si2-N5-C6-C7 162°; N5-C6-C7-C8 -69°; C6-C7-C8-C9 -173°; O11-C12-O13-C14 -141°,2.88

C[Si](C)(C)N[C@@H](C[C@H]1CCO[C@H]1OC(F)(F)F)C(N)=O

conformer,shape,ΔE (kcal/mol)
1,C1-Si2-N5-C6 58°; Si2-N5-C6-C7 145°; N5-C6-C7-C8 179°; C6-C7-C8-C9 61°; O11-C12-O13-C14 -91°,0.00
2,C1-Si2-N5-C6 -173°; Si2-N5-C6-C7 100°; N5-C6-C7-C8 63°; C6-C7-C8-C9 170°; O11-C12-O13-C14 -59°; hydrogen bond N5-H···O20 2.12 Å,1.06
3,C1-Si2-N5-C6 -54°; Si2-N5-C6-C7 102°; N5-C6-C7-C8 63°; C6-C7-C8-C9 78°; O11-C12-O13-C14 -91°,1.22
4,C1-Si2-N5-C6 -165°; Si2-N5-C6-C7 -51°; N5-C6-C7-C8 -60°; C6-C7-C8-C9 -178°; O11-C12-O13-C14 -89°,2.28

N#C/C=C/C=C/C=C/Cl

conformer,shape,ΔE (kcal/mol)
1,C3-C4-C5-C6 -180°; C5-C6-C7-C8 180°,0.00
2,C3-C4-C5-C6 180°; C5-C6-C7-C8 31°,3.20
3,C3-C4-C5-C6 29°; C5-C6-C7-C8 34°,6.32